**Reaction enthalpies from bond strengths, computed (gas phase, 298.15 K, bond dissociation enthalpies in kJ/mol, from a machine-learned potential, ±2 kJ/mol)**

C#CC1CCC(O)CC1 + hydrogen chloride (Cl) -> OC1CCC(Cl)CC1 + acetylene (C#C): ΔH 34.4 kJ/mol
  broken: C-C in C#CC1CCC(O)CC1 521.2, Cl-H in hydrogen chloride (Cl) 431.1
  formed: C-Cl in OC1CCC(Cl)CC1 360.7, C-H in acetylene (C#C) 557.2

C=CC(=O)OCC(C)C + chloromethane (CCl) -> methane (C) + C=CC(=O)OCC(C)CCl: ΔH -20.0 kJ/mol
  broken: H-C in C=CC(=O)OCC(C)C 426.3, C-Cl in chloromethane (CCl) 349.7
  formed: H-C in methane (C) 438.0, C-Cl in C=CC(=O)OCC(C)CCl 358.0

O=CC1COCO1 + chloromethane (CCl) -> methane (C) + O=CC1(Cl)COCO1: ΔH -32.4 kJ/mol
  broken: H-C in O=CC1COCO1 339.4, C-Cl in chloromethane (CCl) 349.7
  formed: H-C in methane (C) 438.0, C-Cl in O=CC1(Cl)COCO1 283.5

CC(CC=O)P(C)C + chlorine (ClCl) -> CP(C)C(Cl)CC=O + chloromethane (CCl): ΔH -88.5 kJ/mol
  broken: C-C in CC(CC=O)P(C)C 351.0, Cl-Cl in chlorine (ClCl) 242.0
  formed: C-Cl in CP(C)C(Cl)CC=O 331.8, C-Cl in chloromethane (CCl) 349.7